Computed dissociation curves (gas phase, molecules kept rigid in the shapes that they have in contact, zero with the same shapes far apart, machine-learned potential, ±0.1 kcal/mol)

**O=C(Cl)CF and acetonitrile, CC#N, C···N**

| distance (Å) | energy (kcal/mol) |
| --- | --- |
| 2.77 | -3.4 |
| 2.97 | -5.8 |
| 3.17 | -6.3 |
| 3.37 | -6.0 |
| 3.57 | -5.4 |
| 3.87 | -4.3 |
| 4.17 | -3.4 |
| 4.67 | -2.2 |
| 5.17 | -1.5 |
| 6.17 | -0.8 |
| 7.17 | -0.5 |
| 9.17 | -0.2 |

**chlorobenzene, Clc1ccccc1 and neopentane, CC(C)(C)C, Cl···H**

| distance (Å) | energy (kcal/mol) |
| --- | --- |
| 2.66 | -1.7 |
| 2.86 | -2.8 |
| 3.06 | -3.1 |
| 3.26 | -2.9 |
| 3.46 | -2.6 |
| 3.76 | -2.1 |
| 4.06 | -1.6 |
| 4.56 | -1.0 |
| 5.06 | -0.6 |
| 6.06 | -0.3 |
| 7.06 | -0.1 |
| 9.06 | 0.0 |

**OC/C=C/Cl and ethylene oxide, C1CO1, H···O**

| distance (Å) | energy (kcal/mol) |
| --- | --- |
| 1.48 | -2.3 |
| 1.68 | -6.9 |
| 1.88 | -7.8 |
| 2.08 | -7.3 |
| 2.28 | -6.3 |
| 2.58 | -4.8 |
| 2.88 | -3.5 |
| 3.38 | -2.2 |
| 3.88 | -1.4 |
| 4.88 | -0.6 |
| 5.88 | -0.3 |
| 7.88 | -0.1 |

**CC[C@@H](Br)CF and methyl formate, COC=O, C···O**

| distance (Å) | energy (kcal/mol) |
| --- | --- |
| 2.85 | -1.6 |
| 3.05 | -3.7 |
| 3.25 | -4.1 |
| 3.45 | -3.9 |
| 3.65 | -3.4 |
| 3.95 | -2.6 |
| 4.25 | -2.0 |
| 4.75 | -1.2 |
| 5.25 | -0.7 |
| 6.25 | -0.3 |
| 7.25 | -0.2 |
| 9.25 | -0.1 |

**indole, c1ccc2[nH]ccc2c1 and fluorine, FF, C···F**

| distance (Å) | energy (kcal/mol) |
| --- | --- |
| 2.45 | -0.6 |
| 2.65 | -1.6 |
| 2.85 | -1.8 |
| 3.05 | -1.7 |
| 3.25 | -1.5 |
| 3.55 | -1.1 |
| 3.85 | -0.8 |
| 4.35 | -0.4 |
| 4.85 | -0.2 |
| 5.85 | -0.1 |
| 6.85 | 0.0 |
| 8.85 | 0.0 |

**O=CC[C@@H](O)F and fluoroform, FC(F)F, O···C**

| distance (Å) | energy (kcal/mol) |
| --- | --- |
| 2.64 | -1.3 |
| 2.84 | -3.5 |
| 3.04 | -4.0 |
| 3.24 | -3.7 |
| 3.44 | -3.2 |
| 3.74 | -2.5 |
| 4.04 | -1.9 |
| 4.54 | -1.2 |
| 5.04 | -0.8 |
| 6.04 | -0.4 |
| 7.04 | -0.2 |
| 9.04 | -0.1 |